Conformers of FC/C=C/C=C/C=C\C1CCC1, calculated (gas phase, atoms numbered as in the SMILES, hydrogens last, from a machine-learned potential, ±0.4 kJ/mol):

| conformer | shape | energy above the lowest (kJ/mol) |
| --- | --- | --- |
| 1 | F1-C2-C3-C4 -120°; C3-C4-C5-C6 -180°; C5-C6-C7-C8 -179°; C7-C8-C9-C10 -128° | 0.0 |
| 2 | F1-C2-C3-C4 0°; C3-C4-C5-C6 180°; C5-C6-C7-C8 -179°; C7-C8-C9-C10 -179° | 8.6 |
| 3 | F1-C2-C3-C4 -120°; C3-C4-C5-C6 179°; C5-C6-C7-C8 179°; C7-C8-C9-C10 -54° | 11.2 |
| 4 | F1-C2-C3-C4 -118°; C3-C4-C5-C6 -179°; C5-C6-C7-C8 37°; C7-C8-C9-C10 148° | 11.7 |
| 5 | F1-C2-C3-C4 -117°; C3-C4-C5-C6 -12°; C5-C6-C7-C8 -180°; C7-C8-C9-C10 -134° | 13.7 |